Computed tautomeric equilibria (gas phase, 298.15 K, ±2 kJ/mol)

tautomer A	tautomer B	ΔH (A to B) (kJ/mol)	ΔG (A to B) (kJ/mol)
COC(O)=C1CCCC(Cc2ccccc2)C1	COC(=O)C1CCCC(Cc2ccccc2)C1	-117	-115
COC(O)=C1CCCC(Cl)C1	COC(=O)C1CCCC(Cl)C1	-113	-112
COC(O)=C1CCCC(F)C1	COC(=O)C1CCCC(F)C1	-115	-113
COC(O)=C1CCCC(O)C1	COC(=O)C1CCCC(O)C1	-116	-110
COC(O)=C1CCCC(OC)C1	COC(=O)C1CCCC(OC)C1	-115	-115
COC(O)=C1CCCC(ON=O)C1	COC(=O)C1CCCC(ON=O)C1	-114	-112